Calculated tautomeric equilibria (gas phase, 298.15 K, ±2 kJ/mol):

tautomer A	tautomer B	ΔH (A to B) (kJ/mol)	ΔG (A to B) (kJ/mol)	B at equilibrium (%)
Cc1ccc2nc(F)[nH]c2c1	Cc1ccc2[nH]c(F)nc2c1	0	0	48
Cc1ccc2nc(N(C)C)[nH]c2c1	Cc1ccc2[nH]c(N(C)C)nc2c1	0	0	48
Cc1ccc2nc(N)[nH]c2c1	Cc1ccc2[nH]c(=N)[nH]c2c1	26	24	<1
Cc1ccc2nc(N)[nH]c2c1	Cc1ccc2[nH]c(N)nc2c1	0	0	50
Cc1ccc2nc(S)[nH]c2c1	Cc1ccc2[nH]c(=S)[nH]c2c1	-36	-33	>99
Cc1ccc2nc(S)[nH]c2c1	Cc1ccc2[nH]c(S)nc2c1	0	0	48